Conformers (calculated, gas phase, atoms numbered as in the SMILES, hydrogens last, machine-learned potential, ±0.4 kJ/mol):

CN(C)[C@H]1[C@H](B(O)O)CN[C@@H]2OCC[C@@]21S(N)(=O)=O

conformer: shape | ΔE (kJ/mol)
1: C1-N2-C4-C5 117°; C4-C5-B6-O7 151°; C5-B6-O7-H28 -5°; C5-B6-O8-H29 -176°; C14-C15-S16-N17 -46°; N2 on C4 equatorial; B6 on C5 equatorial; O12 on C11 axial; C14 on C15 equatorial; S16 on C15 axial; hydrogen bond N17-H···N2 2.20 Å | 0.0
2: C1-N2-C4-C5 80°; C4-C5-B6-O7 52°; C5-B6-O7-H28 0°; C5-B6-O8-H29 -178°; C14-C15-S16-N17 168° | 5.4
3: C1-N2-C4-C5 -58°; C4-C5-B6-O7 -113°; C5-B6-O7-H28 180°; C5-B6-O8-H29 4°; C14-C15-S16-N17 -84°; hydrogen bond N17-H···N2 2.17 Å | 12.8
4: C1-N2-C4-C5 94°; C4-C5-B6-O7 124°; C5-B6-O7-H28 177°; C5-B6-O8-H29 -178°; C14-C15-S16-N17 175°; N2 on C4 equatorial; B6 on C5 equatorial; O12 on C11 axial; C14 on C15 equatorial; S16 on C15 axial; hydrogen bond N17-H···N10 2.30 Å | 23.1
5: C1-N2-C4-C5 -9°; C4-C5-B6-O7 -19°; C5-B6-O7-H28 -176°; C5-B6-O8-H29 176°; C14-C15-S16-N17 -57°; hydrogen bond N17-H···N2 2.01 Å | 31.2

CN(C)[C@H]1[C@@H](B(O)O)CN[C@H]2OCC[C@]21S(N)(=O)=O

1: C1-N2-C4-C5 -170°; C4-C5-B6-O7 -29°; C5-B6-O7-H28 6°; C5-B6-O8-H29 177°; C14-C15-S16-N17 -103°; N2 on C4 equatorial; B6 on C5 axial; O12 on C11 equatorial; C14 on C15 axial; S16 on C15 equatorial; hydrogen bond O7-H···N2 1.79 Å; hydrogen bond N17-H···O12 2.18 Å | 0.0
2: C1-N2-C4-C5 -58°; C4-C5-B6-O7 -109°; C5-B6-O7-H28 3°; C5-B6-O8-H29 176°; C14-C15-S16-N17 56° | 4.7
3: C1-N2-C4-C5 73°; C4-C5-B6-O7 -112°; C5-B6-O7-H28 3°; C5-B6-O8-H29 176°; C14-C15-S16-N17 62°; hydrogen bond N17-H···N2 2.08 Å | 5.0
4: C1-N2-C4-C5 112°; C4-C5-B6-O7 -38°; C5-B6-O7-H28 -175°; C5-B6-O8-H29 -5°; C14-C15-S16-N17 -66°; N2 on C4 axial; B6 on C5 equatorial; O12 on C11 axial; C14 on C15 equatorial; S16 on C15 axial | 12.2
5: C1-N2-C4-C5 -21°; C4-C5-B6-O7 149°; C5-B6-O7-H28 177°; C5-B6-O8-H29 -174°; C14-C15-S16-N17 -72°; N2 on C4 axial; B6 on C5 equatorial; O12 on C11 axial; C14 on C15 equatorial; S16 on C15 axial | 27.9

O=C[C@H]1C[C@]2(C(=O)O)C[C@H](/N=N/c3cc[nH]n3)O[C@H]12

1: O1-C2-C3-C4 8°; C4-C5-C6-O7 113°; C5-C6-O8-H24 179°; C9-C10-N11-N12 113°; N11-N12-C13-C14 1° | 0.0
2: O1-C2-C3-C4 -36°; C4-C5-C6-O7 -135°; C5-C6-O8-H24 1°; C9-C10-N11-N12 111°; N11-N12-C13-C14 -167°; hydrogen bond O8-H···O1 1.82 Å | 5.5
3: O1-C2-C3-C4 -110°; C4-C5-C6-O7 -10°; C5-C6-O8-H24 -177°; C9-C10-N11-N12 109°; N11-N12-C13-C14 -170° | 5.8
4: O1-C2-C3-C4 4°; C4-C5-C6-O7 -137°; C5-C6-O8-H24 179°; C9-C10-N11-N12 -109°; N11-N12-C13-C14 6° | 9.2